# Computed conformers of O=C(/C=C/O)CCO (gas phase, atoms numbered as in the SMILES, hydrogens last, machine-learned potential, ±0.1 kcal/mol)

{"conformer": "1", "shape": "O1-C2-C3-C4 1°; C3-C4-O5-H11 0°; O1-C2-C6-C7 6°; C2-C6-C7-O8 -63°; C6-C7-O8-H16 64°; hydrogen bond O8-H···O1 2.12 Å", "energy_above_the_lowest_kcal_per_mol": 0.00}
{"conformer": "2", "shape": "O1-C2-C3-C4 -179°; C3-C4-O5-H11 0°; O1-C2-C6-C7 -5°; C2-C6-C7-O8 64°; C6-C7-O8-H16 -66°; hydrogen bond O8-H···O1 2.12 Å", "energy_above_the_lowest_kcal_per_mol": 0.00}
{"conformer": "3", "shape": "O1-C2-C3-C4 1°; C3-C4-O5-H11 180°; O1-C2-C6-C7 6°; C2-C6-C7-O8 -63°; C6-C7-O8-H16 64°; hydrogen bond O8-H···O1 2.12 Å", "energy_above_the_lowest_kcal_per_mol": 0.52}
{"conformer": "4", "shape": "O1-C2-C3-C4 -179°; C3-C4-O5-H11 -179°; O1-C2-C6-C7 -5°; C2-C6-C7-O8 64°; C6-C7-O8-H16 -66°; hydrogen bond O8-H···O1 2.12 Å", "energy_above_the_lowest_kcal_per_mol": 1.46}